Electron affinities of radicals, computed (gas phase, 298.15 K, from a machine-learned potential, ±2 kJ/mol):

| radical | anion | electron affinity (kJ/mol) |
| --- | --- | --- |
| Fc1ncc([S])cn1 | Fc1ncc([S-])cn1 | 290 |
| N#Cc1cnc([S])nc1 | N#Cc1cnc([S-])nc1 | 330 |